Vibrations of C=C[C@H](CO)OC(=O)CC(=O)OC, C8H12O5, calculated (gas phase, harmonic):

Frequencies (harmonic, cm-1): 20, 50, 77, 82, 99, 131, 145, 150, 172, 186, 248, 270, 301, 346, 386, 407, 514, 540, 563, 595, 612, 683, 757, 790, 872, 905, 929, 941, 970, 974, 1010, 1024, 1043, 1066, 1116, 1151, 1185, 1190, 1216, 1244, 1247, 1314, 1321, 1331, 1375, 1396, 1410, 1446, 1454, 1460, 1482, 1498, 1508, 1508, 1703, 1784, 1808, 3043, 3060, 3073, 3088, 3100, 3150, 3158, 3159, 3170, 3191, 3258, 3777
Zero-point energy: 5.470 eV
Entropy at 298.15 K (vibrations below 60 cm^-1 counted as 60): 498.7 J/(mol K)
Rotational constants (GHz): 1.258, 0.470, 0.443